## Isomers, computed (isolated molecules, 298.15 K)

### C10H7N3O3 (±0.3 kcal/mol)

isomer	relative enthalpy (kcal/mol)
O=[N+]([O-])/C(=N\O)c1cccc2ncccc12	0.0
O=[N+]([O-])/C(=N/O)c1cccc2ncccc12	0.2

### C4H6N2O (±0.3 kcal/mol)

isomer	relative enthalpy (kcal/mol)
OCc1c[nH]cn1	0.0
OCn1cccn1	12.3
O=CC1=NNCC1	24.3
NCc1ccno1	31.2

### C10H14O3 (±0.2 kcal/mol)

isomer	relative enthalpy (kcal/mol)
C=CC[C@H]1CC[C@H](C(=O)OC)C1=O	0.0
C=CC[C@H]1CC[C@@H](C(=O)OC)C1=O	0.5

### C10H19NO2S2 (±0.2 kcal/mol)

isomer	relative enthalpy (kcal/mol)
CS(=O)(=O)[C@H]1CCCN[C@H]2SCCC[C@@H]21	0.5
CS(=O)(=O)[C@H]1CCCN[C@@H]2SCCC[C@@H]12	0.7
CS(=O)(=O)[C@H]1CCCN[C@H]2SCCC[C@H]21	0.0
CS(=O)(=O)[C@H]1CCCN[C@@H]2SCCC[C@H]12	1.0

### C9H8N2O5 (±0.3 kcal/mol)

isomer	relative enthalpy (kcal/mol)
O=[N+]([O-])c1ccc(/C=C/[C@H](O)[N+](=O)[O-])cc1	0.0
O=[N+]([O-])c1ccc(/C=C\[C@H](O)[N+](=O)[O-])cc1	2.2

### C7H10O4S (±0.2 kcal/mol)

isomer	relative enthalpy (kcal/mol)
COC(=O)/C=C/C=C\S(C)(=O)=O	3.0
COC(=O)/C=C\C=C/S(C)(=O)=O	3.7
COC(=O)/C=C/C=C/S(C)(=O)=O	0.0
COC(=O)/C=C\C=C\S(C)(=O)=O	2.1

### C8H12O (±0.19 kcal/mol)

isomer	relative enthalpy (kcal/mol)
C/C=C/C=C/C=C\CO	1.6
C/C=C/C=C/C=C/CO	0.0
C/C=C/C=C\C=C\CO	1.5
C/C=C/C=C\C=C/CO	3.3

### C10H8ClNO2 (±0.6 kcal/mol)

isomer	relative enthalpy (kcal/mol)
COC(=O)c1cc2cccc(Cl)c2[nH]1	11.0
ClCc1cc(Oc2ccccc2)no1	68.6
C#C[C@H](Nc1ccc(Cl)cc1)C(=O)O	59.4
N#C[C@](O)(C=O)Cc1ccc(Cl)cc1	40.7
O=[N+]([O-])C1=C[C@H](c2ccc(Cl)cc2)C1	118.8
O=C1C[C@H](c2ccc(Cl)cc2)C(=O)N1	0.0